# Conformers (calculated, gas phase, atoms numbered as in the SMILES, hydrogens last, from a machine-learned potential, ±0.1 kcal/mol)

## CC(C)O[C@@H](c1ccnnc1)[C@H]1C[C@H](Cl)CN1

conformer  shape                                                                     energy above the lowest (kcal/mol)
1          C1-C2-O4-C5 -154°; C2-O4-C5-C6 82°; O4-C5-C6-C7 23°; O4-C5-C12-C13 -58°   0.00
2          C1-C2-O4-C5 -158°; C2-O4-C5-C6 76°; O4-C5-C6-C7 30°; O4-C5-C12-C13 65°    0.07
3          C1-C2-O4-C5 -157°; C2-O4-C5-C6 76°; O4-C5-C6-C7 31°; O4-C5-C12-C13 65°    0.11
4          C1-C2-O4-C5 70°; C2-O4-C5-C6 101°; O4-C5-C6-C7 19°; O4-C5-C12-C13 -55°    0.61
5          C1-C2-O4-C5 -156°; C2-O4-C5-C6 72°; O4-C5-C6-C7 41°; O4-C5-C12-C13 -178°  0.62

## C[C@@]1(CCc2nc[nH]n2)CC[C@@H](Cl)N(C(F)(F)F)[C@@H](O)C1

conformer  shape                                                                                              energy above the lowest (kcal/mol)
1          C1-C2-C3-C4 -52°; C2-C3-C4-C5 -69°; C3-C4-C5-N6 122°; C12-N14-C15-F16 63°; N14-C19-O20-H37 61°     0.00
2          C1-C2-C3-C4 50°; C2-C3-C4-C5 65°; C3-C4-C5-N6 62°; C12-N14-C15-F16 -55°; N14-C19-O20-H37 60°       1.43
3          C1-C2-C3-C4 62°; C2-C3-C4-C5 179°; C3-C4-C5-N6 67°; C12-N14-C15-F16 63°; N14-C19-O20-H37 61°       1.46
4          C1-C2-C3-C4 173°; C2-C3-C4-C5 179°; C3-C4-C5-N6 68°; C12-N14-C15-F16 -151°; N14-C19-O20-H37 -54°   1.61
5          C1-C2-C3-C4 -64°; C2-C3-C4-C5 -77°; C3-C4-C5-N6 125°; C12-N14-C15-F16 -150°; N14-C19-O20-H37 -55°  2.09

## C[C@@]1(CCc2nc[nH]n2)CC[C@H](Cl)N(C(F)(F)F)[C@@H](O)C1

conformer  shape                                                                                              energy above the lowest (kcal/mol)
1          C1-C2-C3-C4 -54°; C2-C3-C4-C5 -176°; C3-C4-C5-N6 67°; C12-N14-C15-F16 147°; N14-C19-O20-H37 -60°   0.00
2          C1-C2-C3-C4 66°; C2-C3-C4-C5 -178°; C3-C4-C5-N6 64°; C12-N14-C15-F16 148°; N14-C19-O20-H37 -60°    0.14
3          C1-C2-C3-C4 -56°; C2-C3-C4-C5 -78°; C3-C4-C5-N6 -49°; C12-N14-C15-F16 26°; N14-C19-O20-H37 -60°    0.31
4          C1-C2-C3-C4 65°; C2-C3-C4-C5 78°; C3-C4-C5-N6 51°; C12-N14-C15-F16 149°; N14-C19-O20-H37 -61°      0.41
5          C1-C2-C3-C4 -166°; C2-C3-C4-C5 -73°; C3-C4-C5-N6 -54°; C12-N14-C15-F16 -91°; N14-C19-O20-H37 -78°  0.48

## C[C@@]1(CCc2nc[nH]n2)CC[C@H](Cl)N(C(F)(F)F)[C@H](O)C1

conformer  shape                                                                                                                           energy above the lowest (kcal/mol)
1          C1-C2-C3-C4 -50°; C2-C3-C4-C5 -176°; C3-C4-C5-N6 74°; C12-N14-C15-F16 -93°; N14-C19-O20-H37 55°                                 0.00
2          C1-C2-C3-C4 85°; C2-C3-C4-C5 81°; C3-C4-C5-N6 17°; C12-N14-C15-F16 -89°; N14-C19-O20-H37 -79°; hydrogen bond O20-H···N6 2.05 Å  0.08
3          C1-C2-C3-C4 70°; C2-C3-C4-C5 -177°; C3-C4-C5-N6 -168°; C12-N14-C15-F16 149°; N14-C19-O20-H37 54°                                0.35
4          C1-C2-C3-C4 74°; C2-C3-C4-C5 -68°; C3-C4-C5-N6 115°; C12-N14-C15-F16 27°; N14-C19-O20-H37 53°                                   0.39
5          C1-C2-C3-C4 -177°; C2-C3-C4-C5 -179°; C3-C4-C5-N6 67°; C12-N14-C15-F16 150°; N14-C19-O20-H37 52°                                1.15